Geometry, computed (isolated molecules, Å, at the energy minimum)

**Cc1[nH]nc(F)c1CN, C5H8FN3**

Rotational constants (GHz): 2.051, 1.655, 0.971

17
Cc1[nH]nc(F)c1CN C5H8FN3
C 0.356 1.381 -1.404
C -0.051 0.009 -1.002
N -0.656 -0.854 -1.847
N -0.972 -2.044 -1.284
C -0.544 -1.892 -0.053
F -0.685 -2.881 0.820
C 0.048 -0.646 0.214
C 0.613 -0.136 1.495
N -0.087 1.086 1.911
H -0.400 2.110 -1.118
H 1.280 1.660 -0.903
H 0.514 1.441 -2.480
H -0.881 -0.704 -2.812
H 0.572 -0.941 2.234
H 1.665 0.122 1.363
H 0.291 1.416 2.790
H -1.063 0.874 2.076

**Cc1[nH]ncc1/C=N/O, C5H7N3O**

Rotational constants (GHz): 3.527, 1.076, 0.828

16
Cc1[nH]ncc1/C=N/O C5H7N3O
C 0.403 -0.295 -1.831
C 0.876 -0.134 -0.432
N 2.179 -0.193 -0.089
N 2.413 -0.025 1.228
C 1.204 0.146 1.743
C 0.194 0.090 0.756
C -1.228 0.235 0.971
N -2.056 0.179 -0.003
O -3.367 0.348 0.474
H 1.242 -0.458 -2.506
H -0.142 0.590 -2.152
H -0.282 -1.137 -1.907
H 2.956 -0.342 -0.706
H 1.091 0.306 2.802
H -1.593 0.396 1.982
H -3.889 0.294 -0.328

**Cc1[nH]nnc1/C(=N/O)C(F)(F)C(=O)c1cccnc1, C11H9F2N5O2**

Rotational constants (GHz): 0.556, 0.266, 0.222

29
Cc1[nH]nnc1/C(=N/O)C(F)(F)C(=O)c1cccnc1 C11H9F2N5O2
C 3.329 1.071 -1.988
C 2.322 -0.020 -2.001
N 2.193 -0.925 -2.994
N 1.201 -1.802 -2.760
N 0.678 -1.484 -1.618
C 1.336 -0.395 -1.117
C 0.974 0.255 0.143
N 0.845 1.529 0.107
O 0.581 2.049 1.368
C 0.862 -0.538 1.439
F 0.846 -1.866 1.157
F 1.967 -0.304 2.170
C -0.392 -0.255 2.309
O -0.251 -0.064 3.489
C -1.714 -0.274 1.638
C -1.951 -0.879 0.405
C -3.237 -0.821 -0.114
C -4.222 -0.159 0.607
N -4.011 0.431 1.790
C -2.778 0.362 2.285
H 3.022 1.891 -2.636
H 3.426 1.464 -0.979
H 4.301 0.711 -2.319
H 2.735 -1.014 -3.835
H 0.419 2.979 1.189
H -1.173 -1.399 -0.139
H -3.471 -1.282 -1.061
H -5.232 -0.098 0.223
H -2.604 0.837 3.241

**Cc1[nH]nnc1C(C)(C)C, C7H13N3**

Rotational constants (GHz): 2.013, 1.170, 0.887

23
Cc1[nH]nnc1C(C)(C)C C7H13N3
C -0.943 0.526 2.233
C -1.180 -0.399 1.089
N -2.181 -1.309 1.094
N -2.222 -2.026 -0.035
N -1.251 -1.591 -0.786
C -0.583 -0.590 -0.141
C 0.611 0.096 -0.756
C 0.734 -0.296 -2.226
C 1.882 -0.336 -0.018
C 0.454 1.616 -0.659
H 0.120 0.630 2.435
H -1.418 0.149 3.137
H -1.344 1.519 2.030
H -2.855 -1.491 1.816
H 1.599 0.207 -2.660
H 0.856 -1.370 -2.339
H -0.155 -0.005 -2.785
H 2.755 0.151 -0.456
H 2.017 -1.415 -0.090
H 1.842 -0.069 1.039
H 1.305 2.106 -1.134
H -0.455 1.943 -1.164
H 0.413 1.954 0.376

**Cc1[nH]nnc1[C@H](C)[C@]1(O)CCC[C@@H]2CCN(C(F)F)[C@H]21, C14H22F2N4O**

Rotational constants (GHz): 0.408, 0.285, 0.220

43
Cc1[nH]nnc1[C@H](C)[C@]1(O)CCC[C@@H]2CCN(C(F)F)[C@H]21 C14H22F2N4O
C -0.251 1.669 -3.459
C 0.283 0.343 -3.036
N 1.366 -0.200 -3.644
N 1.701 -1.387 -3.128
N 0.846 -1.628 -2.181
C -0.046 -0.595 -2.077
C -1.154 -0.678 -1.066
C -2.515 -0.345 -1.680
C -0.892 0.115 0.245
O -2.027 -0.042 1.087
C -0.715 1.609 -0.047
C -0.349 2.476 1.157
C 0.875 1.930 1.891
C 0.555 0.500 2.261
C 1.493 -0.354 3.093
C 0.785 -1.699 2.974
N 0.246 -1.730 1.581
C 0.857 -2.740 0.811
F 2.234 -2.682 0.876
F 0.533 -3.953 1.326
C 0.351 -0.364 1.016
H -0.255 1.752 -4.545
H -1.267 1.806 -3.107
H 0.354 2.483 -3.058
H 1.900 0.169 -4.411
H -1.197 -1.730 -0.771
H -2.588 0.693 -1.996
H -3.305 -0.522 -0.956
H -2.687 -0.973 -2.553
H -1.933 -0.918 1.483
H 0.079 1.702 -0.790
H -1.634 1.984 -0.501
H -1.191 2.504 1.851
H -0.178 3.498 0.816
H 1.761 1.971 1.249
H 1.086 2.525 2.780
H -0.404 0.516 2.791
H 2.487 -0.401 2.644
H 1.584 -0.018 4.125
H 1.430 -2.555 3.145
H -0.047 -1.753 3.676
H 0.596 -2.699 -0.239
H 1.232 -0.276 0.369